Conformers (computed, gas phase, atoms numbered as in the SMILES, hydrogens last, ±0.4 kJ/mol):

**c1onnc1C[C@@H]1CCC[C@@H]2CC[C@H]2NC1**

{"conformer": "1", "shape": "N4-C5-C6-C7 73°; C5-C6-C7-C8 -172°", "relative_energy_kj_per_mol": 0.00}
{"conformer": "2", "shape": "N4-C5-C6-C7 -65°; C5-C6-C7-C8 -59°", "relative_energy_kj_per_mol": 4.61}
{"conformer": "3", "shape": "N4-C5-C6-C7 89°; C5-C6-C7-C8 -58°", "relative_energy_kj_per_mol": 8.09}
{"conformer": "4", "shape": "N4-C5-C6-C7 -60°; C5-C6-C7-C8 -65°", "relative_energy_kj_per_mol": 11.35}
{"conformer": "5", "shape": "N4-C5-C6-C7 92°; C5-C6-C7-C8 -58°", "relative_energy_kj_per_mol": 13.25}

**c1onnc1CC[C@@H]1CCC[C@@H]2CCC[C@@H]2CC1**

{"conformer": "1", "shape": "N4-C5-C6-C7 94°; C5-C6-C7-C8 -63°; C6-C7-C8-C9 -69°", "relative_energy_kj_per_mol": 0.00}
{"conformer": "2", "shape": "N4-C5-C6-C7 68°; C5-C6-C7-C8 -170°; C6-C7-C8-C9 65°", "relative_energy_kj_per_mol": 4.92}
{"conformer": "3", "shape": "N4-C5-C6-C7 -67°; C5-C6-C7-C8 -62°; C6-C7-C8-C9 76°", "relative_energy_kj_per_mol": 8.10}
{"conformer": "4", "shape": "N4-C5-C6-C7 -59°; C5-C6-C7-C8 -59°; C6-C7-C8-C9 -57°", "relative_energy_kj_per_mol": 9.08}
{"conformer": "5", "shape": "N4-C5-C6-C7 50°; C5-C6-C7-C8 81°; C6-C7-C8-C9 62°", "relative_energy_kj_per_mol": 10.20}

**c1onnc1CC[C@@H]1CCC[C@@H]2CCC[C@H]2CC1**

{"conformer": "1", "shape": "N4-C5-C6-C7 -58°; C5-C6-C7-C8 -59°; C6-C7-C8-C9 -56°", "relative_energy_kj_per_mol": 0.00}
{"conformer": "2", "shape": "N4-C5-C6-C7 61°; C5-C6-C7-C8 61°; C6-C7-C8-C9 -169°", "relative_energy_kj_per_mol": 1.21}
{"conformer": "3", "shape": "N4-C5-C6-C7 66°; C5-C6-C7-C8 -173°; C6-C7-C8-C9 -57°", "relative_energy_kj_per_mol": 1.28}
{"conformer": "4", "shape": "N4-C5-C6-C7 87°; C5-C6-C7-C8 -59°; C6-C7-C8-C9 -58°", "relative_energy_kj_per_mol": 1.81}
{"conformer": "5", "shape": "N4-C5-C6-C7 58°; C5-C6-C7-C8 87°; C6-C7-C8-C9 -61°", "relative_energy_kj_per_mol": 5.20}

**c1onnc1CC[C@@H]1CCC[C@H]2CCC[C@@H]2CC1**

{"conformer": "1", "shape": "N4-C5-C6-C7 58°; C5-C6-C7-C8 62°; C6-C7-C8-C9 -169°", "relative_energy_kj_per_mol": 0.00}
{"conformer": "2", "shape": "N4-C5-C6-C7 66°; C5-C6-C7-C8 64°; C6-C7-C8-C9 -168°", "relative_energy_kj_per_mol": 0.26}
{"conformer": "3", "shape": "N4-C5-C6-C7 68°; C5-C6-C7-C8 -174°; C6-C7-C8-C9 -164°", "relative_energy_kj_per_mol": 2.78}
{"conformer": "4", "shape": "N4-C5-C6-C7 88°; C5-C6-C7-C8 -58°; C6-C7-C8-C9 -61°", "relative_energy_kj_per_mol": 4.13}
{"conformer": "5", "shape": "N4-C5-C6-C7 177°; C5-C6-C7-C8 178°; C6-C7-C8-C9 -66°", "relative_energy_kj_per_mol": 6.08}

**c1onnc1CC[C@@H]1CCC[C@H]2CCC[C@H]2CC1**

{"conformer": "1", "shape": "N4-C5-C6-C7 87°; C5-C6-C7-C8 -56°; C6-C7-C8-C9 -61°", "relative_energy_kj_per_mol": 0.00}
{"conformer": "2", "shape": "N4-C5-C6-C7 89°; C5-C6-C7-C8 -59°; C6-C7-C8-C9 -66°", "relative_energy_kj_per_mol": 0.47}
{"conformer": "3", "shape": "N4-C5-C6-C7 -177°; C5-C6-C7-C8 175°; C6-C7-C8-C9 -166°", "relative_energy_kj_per_mol": 0.76}
{"conformer": "4", "shape": "N4-C5-C6-C7 70°; C5-C6-C7-C8 178°; C6-C7-C8-C9 -173°", "relative_energy_kj_per_mol": 0.88}
{"conformer": "5", "shape": "N4-C5-C6-C7 67°; C5-C6-C7-C8 -176°; C6-C7-C8-C9 -69°", "relative_energy_kj_per_mol": 1.53}

**c1onnc1CN[C@@H]1C[C@@H]2C[C@@H]2C1**

{"conformer": "1", "shape": "N4-C5-C6-N7 61°; C5-C6-N7-C8 59°; C6-N7-C8-C9 -175°", "relative_energy_kj_per_mol": 0.00}
{"conformer": "2", "shape": "N4-C5-C6-N7 163°; C5-C6-N7-C8 172°; C6-N7-C8-C9 -179°", "relative_energy_kj_per_mol": 1.15}
{"conformer": "3", "shape": "N4-C5-C6-N7 71°; C5-C6-N7-C8 -175°; C6-N7-C8-C9 -176°", "relative_energy_kj_per_mol": 3.39}
{"conformer": "4", "shape": "N4-C5-C6-N7 85°; C5-C6-N7-C8 -59°; C6-N7-C8-C9 -64°", "relative_energy_kj_per_mol": 3.55}
{"conformer": "5", "shape": "N4-C5-C6-N7 57°; C5-C6-N7-C8 64°; C6-N7-C8-C9 -75°", "relative_energy_kj_per_mol": 3.82}